Bond lengths and angles (computed, gas phase, atoms numbered as in the SMILES, hydrogens last)

C[C@H](CN)c1nn[nH]n1:

bond: length (Å)
C1-C2: 1.528
C2-C3: 1.524
C3-N4: 1.459
C2-C5: 1.494
C5:N6: 1.356
N6:N7: 1.310
N7:N8: 1.315
N8:N9: 1.323
N9:C5: 1.329
C1-H10: 1.088
C1-H11: 1.089
C1-H12: 1.090
C2-H13: 1.091
C3-H14: 1.096
C3-H15: 1.090
N4-H16: 1.012
N4-H17: 1.010
N8-H18: 1.005

angle: value (degrees)
C1-C2-C3: 111.0
C1-C2-C5: 109.9
C3-C2-C5: 111.2
C2-C3-N4: 111.2
C2-C5-N6: 124.4
C2-C5-N9: 123.8
N6-C5-N9: 111.8
C5-N6-N7: 106.7
N6-N7-N8: 105.4
N7-N8-N9: 115.1
N8-N9-C5: 101.1

C[C@H](CN)c1nncs1:

bond: length (Å)
C1-C2: 1.527
C2-C3: 1.529
C3-N4: 1.459
C2-C5: 1.503
C5:N6: 1.301
N6:N7: 1.371
N7:C8: 1.297
C8:S9: 1.715
S9:C5: 1.732
C1-H10: 1.087
C1-H11: 1.090
C1-H12: 1.089
C2-H13: 1.095
C3-H14: 1.094
C3-H15: 1.091
N4-H16: 1.012
N4-H17: 1.010
C8-H18: 1.078

angle: value (degrees)
C1-C2-C3: 111.9
C1-C2-C5: 111.5
C3-C2-C5: 110.7
C2-C3-N4: 111.3
C2-C5-N6: 124.2
C2-C5-S9: 122.8
N6-C5-S9: 113.1
C5-N6-N7: 113.4
N6-N7-C8: 111.8
N7-C8-S9: 114.7
C8-S9-C5: 86.9

C[C@H](CN1CCC1)c1nnnn1C(=O)N[C@H]1C[C@@H](N(C)C)[C@H]2C[C@H]21:

bond: length (Å)
C1-C2: 1.525
C2-C3: 1.532
C3-N4: 1.444
N4-C5: 1.477
C5-C6: 1.537
C6-C7: 1.538
C2-C8: 1.493
C8:N9: 1.315
N9:N10: 1.360
N10:N11: 1.281
N11:N12: 1.357
N12-C13: 1.436
C13=O14: 1.210
C13-N15: 1.337
N15-C16: 1.453
C16-C17: 1.536
C17-C18: 1.537
C18-N19: 1.458
N19-C20: 1.453
N19-C21: 1.454
C18-C22: 1.518
C22-C23: 1.501
C23-C24: 1.507
C7-N4: 1.481
N12:C8: 1.353
C24-C16: 1.507
C24-C22: 1.503
C1-H25: 1.088
C1-H26: 1.088
C1-H27: 1.089
C2-H28: 1.088
C3-H29: 1.093
C3-H30: 1.102
C5-H31: 1.098
C5-H32: 1.088
C6-H33: 1.087
C6-H34: 1.085
C7-H35: 1.099
C7-H36: 1.086
N15-H37: 1.008
C16-H38: 1.090
C17-H39: 1.087
C17-H40: 1.091
C18-H41: 1.105
C20-H42: 1.087
C20-H43: 1.088
C20-H44: 1.102
C21-H45: 1.087
C21-H46: 1.102
C21-H47: 1.088
C22-H48: 1.079
C23-H49: 1.081
C23-H50: 1.079
C24-H51: 1.080

angle: value (degrees)
C1-C2-C3: 110.9
C1-C2-C8: 110.6
C3-C2-C8: 107.9
C2-C3-N4: 111.6
C3-N4-C5: 116.7
C3-N4-C7: 117.5
C5-N4-C7: 89.6
N4-C5-C6: 88.6
C5-C6-C7: 85.4
C6-C7-N4: 88.5
C2-C8-N9: 124.3
C2-C8-N12: 127.8
N9-C8-N12: 107.7
C8-N9-N10: 106.6

C[C@H](C/N=C/c1cc2c(s1)C[C@H]1CCC[C@H]1C2)c1cnn[nH]1:

bond: length (Å)
C1-C2: 1.524
C2-C3: 1.532
C3-N4: 1.451
N4=C5: 1.275
C5-C6: 1.446
C6:C7: 1.371
C7:C8: 1.422
C8:C9: 1.370
C9:S10: 1.721
C9-C11: 1.496
C11-C12: 1.527
C12-C13: 1.532
C13-C14: 1.546
C14-C15: 1.549
C15-C16: 1.530
C16-C17: 1.534
C2-C18: 1.498
C18:C19: 1.375
C19:N20: 1.362
N20:N21: 1.303
N21:N22: 1.338
S10:C6: 1.723
C16-C12: 1.535
N22:C18: 1.352
C17-C8: 1.499
C1-H23: 1.089
C1-H24: 1.088
C1-H25: 1.090
C2-H26: 1.094
C3-H27: 1.097
C3-H28: 1.093
C5-H29: 1.096
C7-H30: 1.082
C11-H31: 1.093
C11-H32: 1.092
C12-H33: 1.094
C13-H34: 1.092
C13-H35: 1.089
C14-H36: 1.088
C14-H37: 1.089
C15-H38: 1.090
C15-H39: 1.090
C16-H40: 1.092
C17-H41: 1.092
C17-H42: 1.095
C19-H43: 1.074
N22-H44: 1.010

angle: value (degrees)
C1-C2-C3: 110.1
C1-C2-C18: 110.6
C3-C2-C18: 111.9
C2-C3-N4: 111.1
C3-N4-C5: 117.7
N4-C5-C6: 122.2
C5-C6-C7: 127.0
C5-C6-S10: 121.6
C7-C6-S10: 111.3
C6-C7-C8: 113.0
C7-C8-C9: 111.9
C7-C8-C17: 125.7
C9-C8-C17: 122.3
C8-C9-S10: 112.1

C[C@H](C/N=C/c1cc2c(s1)C[C@H]1CCC[C@@H]1C2)c1cnn[nH]1:

bond: length (Å)
C1-C2: 1.524
C2-C3: 1.532
C3-N4: 1.451
N4=C5: 1.275
C5-C6: 1.446
C6:C7: 1.371
C7:C8: 1.421
C8:C9: 1.373
C9:S10: 1.720
C9-C11: 1.501
C11-C12: 1.521
C12-C13: 1.527
C13-C14: 1.549
C14-C15: 1.545
C15-C16: 1.525
C16-C17: 1.520
C2-C18: 1.497
C18:C19: 1.375
C19:N20: 1.362
N20:N21: 1.303
N21:N22: 1.338
S10:C6: 1.722
C16-C12: 1.528
N22:C18: 1.352
C17-C8: 1.505
C1-H23: 1.090
C1-H24: 1.089
C1-H25: 1.088
C2-H26: 1.095
C3-H27: 1.093
C3-H28: 1.097
C5-H29: 1.095
C7-H30: 1.082
C11-H31: 1.095
C11-H32: 1.091
C12-H33: 1.097
C13-H34: 1.092
C13-H35: 1.089
C14-H36: 1.089
C14-H37: 1.088
C15-H38: 1.093
C15-H39: 1.089
C16-H40: 1.098
C17-H41: 1.092
C17-H42: 1.095
C19-H43: 1.074
N22-H44: 1.010

angle: value (degrees)
C1-C2-C3: 110.2
C1-C2-C18: 110.7
C3-C2-C18: 111.9
C2-C3-N4: 111.1
C3-N4-C5: 117.7
N4-C5-C6: 122.3
C5-C6-C7: 127.0
C5-C6-S10: 121.7
C7-C6-S10: 111.3
C6-C7-C8: 113.1
C7-C8-C9: 111.8
C7-C8-C17: 125.7
C9-C8-C17: 122.4
C8-C9-S10: 112.0

C[C@H](C/N=C\c1cc2c(s1)C[C@H]1CCC[C@H]1C2)c1cnn[nH]1:

bond: length (Å)
C1-C2: 1.523
C2-C3: 1.528
C3-N4: 1.453
N4=C5: 1.279
C5-C6: 1.457
C6:C7: 1.379
C7:C8: 1.419
C8:C9: 1.371
C9:S10: 1.711
C9-C11: 1.496
C11-C12: 1.527
C12-C13: 1.531
C13-C14: 1.545
C14-C15: 1.550
C15-C16: 1.530
C16-C17: 1.533
C2-C18: 1.495
C18:C19: 1.375
C19:N20: 1.362
N20:N21: 1.303
N21:N22: 1.339
S10:C6: 1.732
C16-C12: 1.534
N22:C18: 1.351
C17-C8: 1.499
C1-H23: 1.091
C1-H24: 1.089
C1-H25: 1.088
C2-H26: 1.094
C3-H27: 1.095
C3-H28: 1.096
C5-H29: 1.089
C7-H30: 1.077
C11-H31: 1.092
C11-H32: 1.093
C12-H33: 1.094
C13-H34: 1.089
C13-H35: 1.092
C14-H36: 1.089
C14-H37: 1.088
C15-H38: 1.090
C15-H39: 1.090
C16-H40: 1.092
C17-H41: 1.095
C17-H42: 1.092
C19-H43: 1.074
N22-H44: 1.008

angle: value (degrees)
C1-C2-C3: 110.2
C1-C2-C18: 110.7
C3-C2-C18: 111.6
C2-C3-N4: 111.0
C3-N4-C5: 119.8
N4-C5-C6: 130.7
C5-C6-C7: 133.8
C5-C6-S10: 116.1
C7-C6-S10: 110.0
C6-C7-C8: 113.3
C7-C8-C9: 112.5
C7-C8-C17: 125.3
C9-C8-C17: 122.2
C8-C9-S10: 111.5